Electron affinities of radicals, computed (gas phase, 298.15 K, ±2 kJ/mol)

radical: anion, electron affinity (kJ/mol)
CC(C)C1CCCC([S])C1: CC(C)C1CCCC([S-])C1, 205
CC(C[S])c1ccccc1: CC(C[S-])c1ccccc1, 210